# Electron affinities of radicals, calculated (isolated molecules, 298.15 K, machine-learned potential, ±0.5 kcal/mol)

| radical | anion | electron affinity (kcal/mol) |
| --- | --- | --- |
| [CH2]C(=O)Nc1cnccc1Cl | [CH2-]C(=O)Nc1cnccc1Cl | 51.1 |
| CC(=O)[N]c1cnccc1Cl | CC(=O)[N-]c1cnccc1Cl | 70.9 |
| [CH2]C(=O)Nc1cnccc1N(C)C | [CH2-]C(=O)Nc1cnccc1N(C)C | 45.8 |
| CC(=O)[N]c1cnccc1N(C)C | CC(=O)[N-]c1cnccc1N(C)C | 60.6 |
| CC(=O)[N]c1cnccc1S | CC(=O)[N-]c1cnccc1S | 69.2 |
| CC(=O)Nc1cnccc1[S] | CC(=O)Nc1cnccc1[S-] | 74.0 |